Distorted molecules, computed positions (Å), relaxed positions (Å), forces (eV/Å, ±0.009) and work on the way back, half of force times distance (eV). Atoms in the order of the SMILES, hydrogens last

COC(=O)[C@H]1C(=O)NC(=O)[C@@H]1OC(C)=O

atom	x (Å)	y (Å)	z (Å)	x0 (Å)	y0 (Å)	z0 (Å)	Fx (eV/Å)	Fy (eV/Å)	Fz (eV/Å)	work (eV)
C1	-1.885	1.277	3.302	-1.885	1.277	3.302	-0.023	-0.004	0.017	0.000
O2	-1.392	1.247	1.954	-1.392	1.247	1.954	0.014	-0.007	0.012	0.000
C3	-0.361	0.429	1.764	-0.361	0.429	1.764	-0.002	-0.011	0.024	0.000
O4	0.114	-0.288	2.607	0.114	-0.288	2.607	-0.025	0.031	-0.007	0.000
C5	0.164	0.529	0.350	0.164	0.529	0.350	0.032	-0.112	0.084	0.000
C6	1.317	1.537	0.299	1.317	1.537	0.299	0.044	0.009	-0.013	0.000
O7	1.326	2.647	0.756	1.326	2.647	0.756	-0.006	-0.022	-0.007	0.000
N8	2.359	0.934	-0.377	2.359	0.934	-0.377	-0.065	0.008	0.026	0.000
C9	2.105	-0.355	-0.805	2.105	-0.355	-0.805	-0.018	-0.086	0.085	0.000
O10	2.816	-1.031	-1.495	2.816	-1.031	-1.495	0.014	0.001	-0.026	0.000
C11	0.782	-0.769	-0.161	0.782	-0.769	-0.161	0.531	-1.437	1.835	0.000
O12	-0.030	-1.549	-1.020	-0.030	-1.549	-1.020	0.024	-0.017	0.077	0.000
C13	-0.266	-1.008	-2.239	-0.266	-1.008	-2.239	0.016	0.054	-0.010	0.000
C14	-1.047	-1.944	-3.102	-1.047	-1.944	-3.102	0.006	-0.032	0.013	0.000
O15	0.121	0.091	-2.544	0.121	0.091	-2.544	-0.007	-0.030	0.010	0.000
H16	-2.714	1.976	3.291	-2.714	1.976	3.291	0.013	-0.009	-0.005	0.000
H17	-2.216	0.286	3.601	-2.216	0.286	3.601	0.002	0.013	-0.007	0.000
H18	-1.104	1.616	3.976	-1.104	1.616	3.976	0.004	0.000	-0.011	0.000
H19	-0.611	0.900	-0.316	-0.611	0.900	-0.316	-0.024	0.003	-0.020	0.000
H20	3.203	1.430	-0.612	3.203	1.430	-0.612	0.028	0.009	-0.009	0.000
H21	1.037	-1.482	0.768	1.014	-1.417	0.683	-0.552	1.614	-2.053	0.146
H22	-1.970	-2.226	-2.599	-1.970	-2.226	-2.599	0.010	0.000	-0.003	0.000
H23	-1.262	-1.466	-4.049	-1.262	-1.466	-4.049	-0.005	0.011	-0.012	0.000
H24	-0.464	-2.849	-3.261	-0.464	-2.849	-3.261	-0.009	0.009	0.001	0.000

Sum of the work: 0.146 eV. Energy above the relaxed shape: 0.162 eV

C=CO[C@H](F)/C=C\Cl

atom	x (Å)	y (Å)	z (Å)	x0 (Å)	y0 (Å)	z0 (Å)	Fx (eV/Å)	Fy (eV/Å)	Fz (eV/Å)	work (eV)
C1	-0.138	-2.402	-0.697	-0.143	-2.421	-0.690	-0.589	-2.392	1.681	0.030
C2	0.159	-1.369	-1.413	0.174	-1.376	-1.447	1.594	0.563	-3.443	0.069
O3	-0.016	-0.063	-1.172	-0.011	-0.050	-1.149	-0.299	0.952	1.352	0.021
C4	-0.337	0.234	0.164	-0.343	0.252	0.160	-1.074	1.023	-1.127	0.015
F5	-1.679	-0.094	0.371	-1.667	-0.086	0.389	0.422	-0.052	0.071	0.003
C6	-0.211	1.713	0.341	-0.196	1.721	0.339	0.826	0.116	0.917	0.006
C7	0.528	2.294	1.306	0.533	2.311	1.280	-0.272	0.537	-0.791	0.014
Cl8	1.491	1.467	2.467	1.456	1.466	2.467	-0.094	-0.113	-0.002	0.002
H9	0.123	-3.405	-1.040	0.092	-3.406	-1.059	-0.063	0.521	-0.055	0.001
H10	-0.641	-2.361	0.259	-0.642	-2.334	0.262	0.002	0.129	-0.071	0.002
H11	0.652	-1.475	-2.416	0.628	-1.471	-2.421	-0.570	-0.004	1.105	0.004
H12	0.250	-0.340	0.845	0.258	-0.331	0.857	0.374	-0.407	0.408	0.002
H13	-0.729	2.360	-0.353	-0.739	2.342	-0.359	-0.078	-0.126	-0.028	0.002
H14	0.631	3.388	1.378	0.603	3.382	1.372	-0.182	-0.745	-0.017	0.005

Sum of the work: 0.174 eV. Energy above the relaxed shape: 0.173 eV

CC(=O)[C@H](O)/C=C\Cl

atom	x (Å)	y (Å)	z (Å)	x0 (Å)	y0 (Å)	z0 (Å)	Fx (eV/Å)	Fy (eV/Å)	Fz (eV/Å)	work (eV)
C1	-1.151	1.183	0.826	-1.151	1.183	0.826	0.026	-0.011	-0.038	0.000
C2	-1.263	-0.113	0.083	-1.263	-0.113	0.083	-0.096	0.056	0.148	0.000
O3	-2.239	-0.830	0.142	-2.239	-0.830	0.142	0.061	-0.005	-0.055	0.000
C4	-0.093	-0.544	-0.806	-0.093	-0.544	-0.806	-0.156	-0.069	-0.170	0.000
O5	-0.423	-1.726	-1.480	-0.423	-1.726	-1.480	0.039	0.023	0.048	0.000
C6	1.148	-0.754	0.011	1.148	-0.754	0.011	0.123	1.341	-0.602	0.000
C7	2.146	0.109	0.175	2.146	0.109	0.175	-0.346	1.294	-0.798	0.000
Cl8	2.175	2.162	-0.735	2.169	1.688	-0.525	-0.148	-3.407	1.466	0.962
H9	-0.331	1.126	1.541	-0.331	1.126	1.541	-0.007	0.022	-0.010	0.000
H10	-0.910	1.989	0.132	-0.910	1.989	0.132	0.027	-0.004	0.011	0.000
H11	-2.082	1.391	1.341	-2.082	1.391	1.341	-0.018	-0.012	0.006	0.000
H12	0.081	0.266	-1.523	0.081	0.266	-1.523	0.069	0.003	0.069	0.000
H13	-1.310	-1.959	-1.169	-1.310	-1.959	-1.169	-0.014	-0.006	0.001	0.000
H14	1.233	-1.721	0.490	1.233	-1.721	0.490	0.165	-0.040	0.117	0.000
H15	3.024	-0.109	0.761	3.024	-0.109	0.761	0.274	0.819	-0.193	0.000

Sum of the work: 0.962 eV. Energy above the relaxed shape: 1.480 eV